# Calculated reaction energies (isolated molecules, 298.15 K, from a machine-learned potential, ±0.03 eV)

{"reaction": "NC(=O)C1CCC(=O)CC1 + water (O) = ammonia (N) + O=C1CCC(C(=O)O)CC1", "heat_of_reaction_ev": 0.026}
{"reaction": "NC(=O)C1CCCCC1=O + hydrogen cyanide (C#N) = N#CC1(O)CCCCC1C(N)=O", "heat_of_reaction_ev": -0.620}
{"reaction": "NC1CC(Br)CCC1=O + methanol (CO) = COC1(O)CCC(Br)CC1N", "heat_of_reaction_ev": -0.609}
{"reaction": "NC1CC(C(F)(F)F)CCC1=O + methane (C) = CC1CCC(=O)C(N)C1 + fluoroform (FC(F)F)", "heat_of_reaction_ev": 0.361}
{"reaction": "NC1CC(C=O)CCC1=O + methane (C) = formaldehyde (C=O) + CC1CCC(=O)C(N)C1", "heat_of_reaction_ev": 0.414}
{"reaction": "NC1CC(Cl)CCC1=O = NC1C=CCCC1=O + hydrogen chloride (Cl)", "heat_of_reaction_ev": 0.709}